Calculated electron affinities of radicals (isolated molecules, 298.15 K, ±2 kJ/mol):

radical,anion,electron affinity (kJ/mol)
COc1ccc(C2C[N]2)cc1,COc1ccc(C2C[N-]2)cc1,118